Calculated acidities (isolated molecules, 298.15 K, ±0.5 kcal/mol)

OC(O)(O)Cc1ccncc1:

| ion formed | atom | deprotonation enthalpy (kcal/mol) |
| --- | --- | --- |
| [O-]C(O)(O)Cc1ccncc1 | O | 345.1 |

OC(O)(S)CBr:

| ion formed | atom | deprotonation enthalpy (kcal/mol) |
| --- | --- | --- |
| OC(O)([S-])CBr | S | 331.4 |

OC(O)(S)COC(F)(F)F:

| ion formed | atom | deprotonation enthalpy (kcal/mol) |
| --- | --- | --- |
| OC(O)([S-])COC(F)(F)F | S | 330.6 |

OC(O)CC1CC1:

| ion formed | atom | deprotonation enthalpy (kcal/mol) |
| --- | --- | --- |
| [O-]C(O)CC1CC1 | O | 363.7 |

OC(O)CC1CCC1:

| ion formed | atom | deprotonation enthalpy (kcal/mol) |
| --- | --- | --- |
| [O-]C(O)CC1CCC1 | O | 363.0 |

OC(O)CC1CO1:

| ion formed | atom | deprotonation enthalpy (kcal/mol) |
| --- | --- | --- |
| [O-]C(O)CC1CO1 | O | 360.2 |

OC(O)CS:

| ion formed | atom | deprotonation enthalpy (kcal/mol) |
| --- | --- | --- |
| OC(O)C[S-] | S | 338.5 |
| [O-]C(O)CS | O | 356.4 |

OC(O)Cc1ccc(F)cc1:

| ion formed | atom | deprotonation enthalpy (kcal/mol) |
| --- | --- | --- |
| [O-]C(O)Cc1ccc(F)cc1 | O | 356.7 |

OC(O)Cc1ccco1:

| ion formed | atom | deprotonation enthalpy (kcal/mol) |
| --- | --- | --- |
| [O-]C(O)Cc1ccco1 | O | 358.4 |

OC(O)Cc1cccs1:

| ion formed | atom | deprotonation enthalpy (kcal/mol) |
| --- | --- | --- |
| [O-]C(O)Cc1cccs1 | O | 356.7 |

OCCC(O)(O)Cc1ccc(Cl)cc1:

| ion formed | atom | deprotonation enthalpy (kcal/mol) |
| --- | --- | --- |
| [O-]C(O)(CCO)Cc1ccc(Cl)cc1 | O | 348.5 |

OCCCC(O)(O)c1ccncc1:

| ion formed | atom | deprotonation enthalpy (kcal/mol) |
| --- | --- | --- |
| [O-]C(O)(CCCO)c1ccncc1 | O | 340.5 |